**Conformers, calculated (isolated molecules, atoms numbered as in the SMILES, hydrogens last, machine-learned potential, ±0.004 eV)**

Cc1ccc([C@@H](C=O)/C=C/c2ccco2)cc1

{"conformer": "1", "shape": "C4-C5-C6-C7 127°; C5-C6-C7-O8 125°; C5-C6-C9-C10 10°; C9-C10-C11-C12 178°", "delta_e_ev": 0.000}
{"conformer": "2", "shape": "C4-C5-C6-C7 125°; C5-C6-C7-O8 117°; C5-C6-C9-C10 115°; C9-C10-C11-C12 -179°", "delta_e_ev": 0.026}
{"conformer": "3", "shape": "C4-C5-C6-C7 107°; C5-C6-C7-O8 -119°; C5-C6-C9-C10 131°; C9-C10-C11-C12 -179°", "delta_e_ev": 0.036}
{"conformer": "4", "shape": "C4-C5-C6-C7 -59°; C5-C6-C7-O8 10°; C5-C6-C9-C10 130°; C9-C10-C11-C12 178°", "delta_e_ev": 0.054}

Cc1ccc(/C=C/[C@@H](Br)C=O)cc1

{"conformer": "1", "shape": "C4-C5-C6-C7 11°; C6-C7-C8-Br9 120°; C7-C8-C10-O11 123°", "delta_e_ev": 0.000}
{"conformer": "2", "shape": "C4-C5-C6-C7 173°; C6-C7-C8-Br9 109°; C7-C8-C10-O11 -2°", "delta_e_ev": 0.001}
{"conformer": "3", "shape": "C4-C5-C6-C7 168°; C6-C7-C8-Br9 110°; C7-C8-C10-O11 -1°", "delta_e_ev": 0.004}
{"conformer": "4", "shape": "C4-C5-C6-C7 174°; C6-C7-C8-Br9 107°; C7-C8-C10-O11 -2°", "delta_e_ev": 0.004}
{"conformer": "5", "shape": "C4-C5-C6-C7 166°; C6-C7-C8-Br9 -130°; C7-C8-C10-O11 117°", "delta_e_ev": 0.049}